Conformers of CN(C)c1cnc(C(=O)O)cn1 (computed, gas phase, atoms numbered as in the SMILES, hydrogens last, from a machine-learned potential, ±0.1 kcal/mol)

conformer: shape | relative energy (kcal/mol)
1: C1-N2-C4-C5 170°; N6-C7-C8-O9 -180°; C7-C8-O10-H20 0°; hydrogen bond O10-H···N6 2.02 Å | 0.00
2: C1-N2-C4-C5 170°; N6-C7-C8-O9 180°; C7-C8-O10-H20 180° | 2.58
3: C1-N2-C4-C5 -169°; N6-C7-C8-O9 -1°; C7-C8-O10-H20 179° | 3.49